## Enthalpies of isomers (calculated, isolated molecules, 298.15 K)

### C7H12N2 (±0.19 kcal/mol)

isomer	enthalpy above the lowest of these (kcal/mol)
N#C[C@H]1CCC[C@@H](N)C1	2.1
N#C[C@H]1CCC[C@H](N)C1	0.0

### C7H10F2O (±0.2 kcal/mol)

isomer	enthalpy above the lowest of these (kcal/mol)
C=C[C@H](CF)O/C=C\CF	1.1
C=C[C@H](CF)O/C=C/CF	0.0

### C6H11OPS (±0.19 kcal/mol)

isomer	enthalpy above the lowest of these (kcal/mol)
CP(C)[C@H]1C[C@H](C=O)S1	0.1
CP(C)[C@H]1C[C@@H](C=O)S1	0.0

### C12H19N6O5P (±0.3 kcal/mol)

isomer	enthalpy above the lowest of these (kcal/mol)
C[C@H]([C@@H]1C[C@@H]1P(C)C)N(CCO)c1nnc([N+](=O)[O-])nc1[N+](=O)[O-]	3.4
C[C@H]([C@H]1C[C@@H]1P(C)C)N(CCO)c1nnc([N+](=O)[O-])nc1[N+](=O)[O-]	5.0
C[C@H]([C@@H]1C[C@H]1P(C)C)N(CCO)c1nnc([N+](=O)[O-])nc1[N+](=O)[O-]	4.8
C[C@H]([C@H]1C[C@H]1P(C)C)N(CCO)c1nnc([N+](=O)[O-])nc1[N+](=O)[O-]	0.0

### C7H7N3 (±0.5 kcal/mol)

isomer	enthalpy above the lowest of these (kcal/mol)
Cn1ncc2cnccc21	0.0
C#C[C@](N)(C#N)CCC#N	43.8

### C18H26N2S2 (±0.3 kcal/mol)

isomer	enthalpy above the lowest of these (kcal/mol)
C[C@H](c1c(C(C)(C)C)ccc2scnc12)[C@]1(N(C)C)CCS1	0.0
C[C@H](c1c(C(C)(C)C)ccc2scnc12)[C@@]1(N(C)C)CCS1	1.8

### C11H11NO3 (±0.7 kcal/mol)

isomer	enthalpy above the lowest of these (kcal/mol)
CO/C=C/C=C/c1ccc([N+](=O)[O-])cc1	92.1
O=C(/C=C\[C@H](O)c1ccncc1)[C@@H]1CO1	54.9
CC#CCOC(=O)OCc1ccncc1	42.2
CC(=O)Nc1ccc2cc(CO)oc2c1	0.0

### C10H17NO3 (±0.6 kcal/mol)

isomer	enthalpy above the lowest of these (kcal/mol)
CC(C)(C)[C@H]1C(=O)NC(=O)[C@@H]1CCO	9.1
CC(C)(C)N1CC[C@H](C(=O)O)CC1=O	12.3
CC(C)(C)[C@H]1CCN(C(=O)O)C(=O)C1	0.0
COC(=O)[C@H]1CCN(C(C)C)C(=O)C1	20.1
CC(=O)ON1CC[C@H](C(C)C)CC1=O	49.5
COC(=O)N1CC[C@H](C(C)C)CC1=O	20.1
COC(=O)[C@H]1CC(=O)N(C(C)(C)C)C1	18.8
CC(=O)O[C@H]1CCN(C(C)C)C(=O)C1	14.6